Tautomeric equilibria (calculated, isolated molecules, 298.15 K, machine-learned potential, ±0.4 kcal/mol):

| tautomer A | tautomer B | ΔH (A to B) (kcal/mol) | ΔG (A to B) (kcal/mol) |
| --- | --- | --- | --- |
| O=[N+]([O-])C1CNCCO1 | [O-][N+](O)=C1CNCCO1 | 15.7 | 15.2 |